## Calculated bond strengths (isolated molecules, 298.15 K, ±0.6 kcal/mol)

### O=C(NCO)c1cccc(C2CC2)c1

bond,radicals formed,bond dissociation enthalpy (kcal/mol)
C-N,O=[C]c1cccc(C2CC2)c1 + [NH]CO,96.4
C-N,[NH]C(=O)c1cccc(C2CC2)c1 + [CH2]O,95.9
C-O,[CH2]NC(=O)c1cccc(C2CC2)c1 + [OH],91.6
C-C,O=[C]NCO + [c]1cccc(C2CC2)c1,101.9
C-C,O=C(NCO)c1c[c]ccc1 + [CH]1CC1,112.1
N-H,O=C([N]CO)c1cccc(C2CC2)c1 + [H],107.4
C-H,O=C(N[CH]O)c1cccc(C2CC2)c1 + [H],92.6
O-H,[O]CNC(=O)c1cccc(C2CC2)c1 + [H],106.9
C-H,O=C(NCO)c1[c]ccc(C2CC2)c1 + [H],110.4
C-H,O=C(NCO)c1c[c]cc(C2CC2)c1 + [H],111.6
C-H,O=C(NCO)c1cc[c]c(C2CC2)c1 + [H],111.4
C-H,O=C(NCO)c1cccc([C]2CC2)c1 + [H],96.9
C-H,O=C(NCO)c1cccc(C2[CH]C2)c1 + [H],107.1
C-H,O=C(NCO)c1[c]c(C2CC2)ccc1 + [H],109.8

### O=C(NCO)c1cccc(CO)c1

bond,radicals formed,bond dissociation enthalpy (kcal/mol)
C-N,O=[C]c1cccc(CO)c1 + [NH]CO,97.7
C-N,[NH]C(=O)c1cccc(CO)c1 + [CH2]O,96.9
C-O,[CH2]NC(=O)c1cccc(CO)c1 + [OH],92.7
C-C,O=[C]NCO + OCc1c[c]ccc1,102.8
C-C,O=C(NCO)c1c[c]ccc1 + [CH2]O,99.5
C-O,[CH2]c1cccc(C(=O)NCO)c1 + [OH],81.6
N-H,O=C([N]CO)c1cccc(CO)c1 + [H],107.5
C-H,O=C(N[CH]O)c1cccc(CO)c1 + [H],92.4
O-H,[O]CNC(=O)c1cccc(CO)c1 + [H],108.0
C-H,O=C(NCO)c1[c]ccc(CO)c1 + [H],111.5
C-H,O=C(NCO)c1c[c]cc(CO)c1 + [H],112.8
C-H,O=C(NCO)c1cc[c]c(CO)c1 + [H],112.9
C-H,O=C(NCO)c1cccc([CH]O)c1 + [H],82.9
O-H,[O]Cc1cccc(C(=O)NCO)c1 + [H],105.0
C-H,O=C(NCO)c1[c]c(CO)ccc1 + [H],111.8

### O=C(NCO)c1cccc(Cc2ccccc2)c1

bond,radicals formed,bond dissociation enthalpy (kcal/mol)
C-N,O=[C]c1cccc(Cc2ccccc2)c1 + [NH]CO,98.0
C-N,[NH]C(=O)c1cccc(Cc2ccccc2)c1 + [CH2]O,97.2
C-O,[CH2]NC(=O)c1cccc(Cc2ccccc2)c1 + [OH],92.8
C-C,O=[C]NCO + [c]1cccc(Cc2ccccc2)c1,103.3
C-C,O=C(NCO)c1c[c]ccc1 + [CH2]c1ccccc1,91.5
C-C,[CH2]c1cccc(C(=O)NCO)c1 + [c]1ccccc1,91.4
N-H,O=C([N]CO)c1cccc(Cc2ccccc2)c1 + [H],107.8
C-H,O=C(N[CH]O)c1cccc(Cc2ccccc2)c1 + [H],92.4
O-H,[O]CNC(=O)c1cccc(Cc2ccccc2)c1 + [H],108.0
C-H,O=C(NCO)c1[c]ccc(Cc2ccccc2)c1 + [H],111.8
C-H,O=C(NCO)c1c[c]cc(Cc2ccccc2)c1 + [H],112.7
C-H,O=C(NCO)c1cc[c]c(Cc2ccccc2)c1 + [H],112.7
C-H,O=C(NCO)c1cccc([CH]c2ccccc2)c1 + [H],83.6
C-H,O=C(NCO)c1cccc(Cc2[c]cccc2)c1 + [H],112.7
C-H,O=C(NCO)c1cccc(Cc2c[c]ccc2)c1 + [H],112.6
C-H,O=C(NCO)c1cccc(Cc2cc[c]cc2)c1 + [H],113.0
C-H,O=C(NCO)c1[c]c(Cc2ccccc2)ccc1 + [H],111.3

### O=C(NCO)c1cccc(O)c1

bond,radicals formed,bond dissociation enthalpy (kcal/mol)
C-N,O=[C]c1cccc(O)c1 + [NH]CO,97.9
C-N,[NH]C(=O)c1cccc(O)c1 + [CH2]O,97.1
C-O,[CH2]NC(=O)c1cccc(O)c1 + [OH],92.7
C-C,O=[C]NCO + Oc1c[c]ccc1,103.2
C-O,O=C(NCO)c1c[c]ccc1 + [OH],112.2
N-H,O=C([N]CO)c1cccc(O)c1 + [H],107.6
C-H,O=C(N[CH]O)c1cccc(O)c1 + [H],92.4
O-H,[O]CNC(=O)c1cccc(O)c1 + [H],108.0
C-H,O=C(NCO)c1[c]ccc(O)c1 + [H],112.3
C-H,O=C(NCO)c1c[c]cc(O)c1 + [H],113.0
C-H,O=C(NCO)c1cc[c]c(O)c1 + [H],114.1
O-H,[O]c1cccc(C(=O)NCO)c1 + [H],88.9
C-H,O=C(NCO)c1[c]c(O)ccc1 + [H],113.1

### O=C(NCO)c1cccc(S)c1

bond,radicals formed,bond dissociation enthalpy (kcal/mol)
C-N,O=[C]c1cccc(S)c1 + [NH]CO,97.8
C-N,[NH]C(=O)c1cccc(S)c1 + [CH2]O,97.0
C-O,[CH2]NC(=O)c1cccc(S)c1 + [OH],92.7
C-C,O=[C]NCO + Sc1c[c]ccc1,102.7
C-S,O=C(NCO)c1c[c]ccc1 + [SH],87.9
N-H,O=C([N]CO)c1cccc(S)c1 + [H],107.5
C-H,O=C(N[CH]O)c1cccc(S)c1 + [H],96.2
O-H,[O]CNC(=O)c1cccc(S)c1 + [H],108.1
C-H,O=C(NCO)c1[c]ccc(S)c1 + [H],112.0
C-H,O=C(NCO)c1c[c]cc(S)c1 + [H],113.0
C-H,O=C(NCO)c1cc[c]c(S)c1 + [H],113.3
S-H,O=C(NCO)c1cccc([S])c1 + [H],80.9
C-H,O=C(NCO)c1[c]c(S)ccc1 + [H],115.0

### O=C(NCS)c1cccc(-c2ccccc2)c1

bond,radicals formed,bond dissociation enthalpy (kcal/mol)
C-N,O=[C]c1cccc(-c2ccccc2)c1 + [NH]CS,96.5
C-N,[NH]C(=O)c1cccc(-c2ccccc2)c1 + [CH2]S,89.2
C-S,[CH2]NC(=O)c1cccc(-c2ccccc2)c1 + [SH],68.9
C-C,O=[C]NCS + [c]1cccc(-c2ccccc2)c1,102.6
C-C,O=C(NCS)c1c[c]ccc1 + [c]1ccccc1,118.3
N-H,O=C([N]CS)c1cccc(-c2ccccc2)c1 + [H],106.0
C-H,O=C(N[CH]S)c1cccc(-c2ccccc2)c1 + [H],91.8
S-H,O=C(NC[S])c1cccc(-c2ccccc2)c1 + [H],88.6
C-H,O=C(NCS)c1[c]ccc(-c2ccccc2)c1 + [H],111.4
C-H,O=C(NCS)c1c[c]cc(-c2ccccc2)c1 + [H],112.9
C-H,O=C(NCS)c1cc[c]c(-c2ccccc2)c1 + [H],112.7
C-H,O=C(NCS)c1cccc(-c2[c]cccc2)c1 + [H],112.4
C-H,O=C(NCS)c1cccc(-c2c[c]ccc2)c1 + [H],112.7
C-H,O=C(NCS)c1cccc(-c2cc[c]cc2)c1 + [H],113.0
C-H,O=C(NCS)c1[c]c(-c2ccccc2)ccc1 + [H],110.9

### O=C(NCS)c1cccc(Br)c1

bond,radicals formed,bond dissociation enthalpy (kcal/mol)
C-N,O=[C]c1cccc(Br)c1 + [NH]CS,96.7
C-N,[NH]C(=O)c1cccc(Br)c1 + [CH2]S,89.4
C-S,[CH2]NC(=O)c1cccc(Br)c1 + [SH],68.8
C-C,O=[C]NCS + Brc1c[c]ccc1,102.1
C-Br,O=C(NCS)c1c[c]ccc1 + [Br],81.8
N-H,O=C([N]CS)c1cccc(Br)c1 + [H],106.1
C-H,O=C(N[CH]S)c1cccc(Br)c1 + [H],92.2
S-H,O=C(NC[S])c1cccc(Br)c1 + [H],88.6
C-H,O=C(NCS)c1[c]ccc(Br)c1 + [H],111.9
C-H,O=C(NCS)c1c[c]cc(Br)c1 + [H],113.0
C-H,O=C(NCS)c1cc[c]c(Br)c1 + [H],114.3
C-H,O=C(NCS)c1[c]c(Br)ccc1 + [H],112.3

### O=C(NCS)c1cccc(C(F)(F)F)c1

bond,radicals formed,bond dissociation enthalpy (kcal/mol)
C-N,O=[C]c1cccc(C(F)(F)F)c1 + [NH]CS,97.1
C-N,[NH]C(=O)c1cccc(C(F)(F)F)c1 + [CH2]S,89.5
C-S,[CH2]NC(=O)c1cccc(C(F)(F)F)c1 + [SH],68.8
C-C,O=[C]NCS + FC(F)(F)c1c[c]ccc1,102.5
C-C,O=C(NCS)c1c[c]ccc1 + F[C](F)F,110.1
C-F,O=C(NCS)c1cccc([C](F)F)c1 + [F],119.2
N-H,O=C([N]CS)c1cccc(C(F)(F)F)c1 + [H],106.1
C-H,O=C(N[CH]S)c1cccc(C(F)(F)F)c1 + [H],92.1
S-H,O=C(NC[S])c1cccc(C(F)(F)F)c1 + [H],88.6
C-H,O=C(NCS)c1[c]ccc(C(F)(F)F)c1 + [H],111.8
C-H,O=C(NCS)c1c[c]cc(C(F)(F)F)c1 + [H],113.6
C-H,O=C(NCS)c1cc[c]c(C(F)(F)F)c1 + [H],114.4
C-H,O=C(NCS)c1[c]c(C(F)(F)F)ccc1 + [H],112.5